## Enthalpies of isomers (computed, isolated molecules, 298.15 K)

### C10H17N5O3 (±0.3 kcal/mol)

isomer: enthalpy above the lowest of these (kcal/mol)
- Cc1c(CNO/C=N\O)n[nH]c1C[C@H]1NCCO1: 0.0
- Cc1c(CNO/C=N/O)n[nH]c1C[C@H]1NCCO1: 5.3

### C17H26 (±0.3 kcal/mol)

- CC(C)(C)[C@H]1CCCC[C@H]1Cc1ccccc1: 0.0
- CC(C)(C)[C@H]1CCCC[C@@H]1Cc1ccccc1: 1.6

### C11H15NOS2 (±0.2 kcal/mol)

- c1cc(CS[C@H]2C[C@@H]3CS[C@@H]3CO2)c[nH]1: 0.0
- c1cc(CS[C@H]2C[C@H]3CS[C@H]3CO2)c[nH]1: 1.5
- c1cc(CS[C@H]2C[C@H]3CS[C@@H]3CO2)c[nH]1: 7.2
- c1cc(CS[C@H]2C[C@@H]3CS[C@H]3CO2)c[nH]1: 8.0

### C18H13N3 (±0.3 kcal/mol)

- C#Cc1ccccc1/C=N/c1c(C)ccc2nnccc12: 0.0
- C#Cc1ccccc1/C=N\c1c(C)ccc2nnccc12: 2.6

### C12H22OS3 (±0.3 kcal/mol)

- C[C@H]1CCSCS[C@@H]([C@H](O)[C@H]2CCSC2)C1: 0.0
- C[C@H]1CCSCS[C@H]([C@@H](O)[C@@H]2CCSC2)C1: 0.9
- C[C@H]1CCSCS[C@@H]([C@H](O)[C@@H]2CCSC2)C1: 1.4
- C[C@H]1CCSCS[C@H]([C@@H](O)[C@H]2CCSC2)C1: 2.1

### C10H16O2S2 (±0.6 kcal/mol)

- COC(=O)[C@H]1CCS[C@@H]2CSCC[C@H]21: 0.0
- COC(=O)[C@H]1CSCC[C@H]2SCC[C@@H]21: 5.0
- C1C[C@H]2CSC[C@H]3CSCO[C@]32CO1: 23.4
- C1C[C@H]2C[C@H]3COCS[C@@H]3S[C@@H]2CO1: 24.7
- O[C@H]1CCC[C@]23S[C@H]2CCO[C@@H]3CS1: 38.1

### C8H15NO4S (±0.2 kcal/mol)

- COC(=O)[C@H]1CCC[C@H](S(C)(=O)=O)N1: 0.0
- COC(=O)[C@H]1CCC[C@@H](S(C)(=O)=O)N1: 0.1

### C11H17N3O2 (±0.3 kcal/mol)

- CC(=O)N[C@H]1CCC[C@@H]1CNc1cnoc1: 0.0
- CC(=O)N[C@H]1CCC[C@H]1CNc1cnoc1: 0.8